Isomers, calculated (gas phase, 298.15 K, from a machine-learned potential, ±0.2 kcal/mol):

C4H12N2Si

| isomer | relative enthalpy (kcal/mol) |
| --- | --- |
| CN(/C=C\N)C[SiH3] | 0.0 |
| CN(/C=C/N)C[SiH3] | 3.0 |

C13H26NOPS

| isomer | relative enthalpy (kcal/mol) |
| --- | --- |
| CS[C@H]1[C@H]2[C@H](CCC[C@H]2NO)CC[C@H]1P(C)C | 4.1 |
| CS[C@H]1[C@H]2[C@H](CCC[C@H]2NO)CC[C@@H]1P(C)C | 5.8 |
| CS[C@H]1[C@H]2[C@H](CCC[C@@H]2NO)CC[C@@H]1P(C)C | 0.6 |
| CS[C@H]1[C@H]2[C@@H](CCC[C@H]2NO)CC[C@H]1P(C)C | 0.0 |